## Computed electron affinities of radicals (isolated molecules, 298.15 K, machine-learned potential, ±0.5 kcal/mol)

{"radical": "O=C([CH]Cl)OCCO", "anion": "O=C([CH-]Cl)OCCO", "electron_affinity_kcal_per_mol": 54.5}
{"radical": "[O]CCOC(=O)CCl", "anion": "O=C(CCl)OCC[O-]", "electron_affinity_kcal_per_mol": 59.1}
{"radical": "O=C([CH]F)OCC1CC1", "anion": "O=C([CH-]F)OCC1CC1", "electron_affinity_kcal_per_mol": 38.8}
{"radical": "O=C([CH]F)OCCl", "anion": "O=C([CH-]F)OCCl", "electron_affinity_kcal_per_mol": 48.5}
{"radical": "O=C([CH]F)OCO", "anion": "O=C([CH-]F)OCO", "electron_affinity_kcal_per_mol": 46.9}
{"radical": "O=C([CH]O)OCBr", "anion": "O=C([CH-]O)OCBr", "electron_affinity_kcal_per_mol": 41.8}
{"radical": "[O]CC(=O)OCBr", "anion": "O=C(C[O-])OCBr", "electron_affinity_kcal_per_mol": 63.5}
{"radical": "O=C([CH]O)OCC(F)F", "anion": "O=C([CH-]O)OCC(F)F", "electron_affinity_kcal_per_mol": 37.4}
{"radical": "[O]CC(=O)OCC(F)F", "anion": "O=C(C[O-])OCC(F)F", "electron_affinity_kcal_per_mol": 64.4}